Calculated vibrations of CS(=O)(=O)[SiH2]CCc1ccccc1, C9H14O2SSi (isolated molecules, harmonic)

Vibrational wavenumbers, cm⁻¹: 24, 35, 56, 71, 87, 151, 159, 184, 205, 248, 322, 329, 349, 367, 412, 456, 491, 540, 553, 558, 627, 628, 646, 713, 728, 755, 768, 815, 866, 870, 933, 943, 955, 962, 969, 993, 1003, 1009, 1019, 1051, 1090, 1132, 1148, 1173, 1193, 1202, 1237, 1297, 1315, 1336, 1337, 1362, 1379, 1440, 1454, 1460, 1489, 1505, 1534, 1632, 1654, 2259, 2280, 3024, 3046, 3051, 3078, 3103, 3157, 3161, 3169, 3178, 3186, 3195, 3206
Zero-point energy: 5.785 eV
Entropy at 298.15 K (vibrations below 60 cm^-1 counted as 60): 501.3 J/(mol K)
Rotational constants (GHz): 1.296, 0.353, 0.321